Conformers (calculated, gas phase, atoms numbered as in the SMILES, hydrogens last, ±0.4 kJ/mol)

CN(C)[C@@]12CCN[C@H]1NCN2[C@@H](F)Sc1ccnc2ncoc12

conformer: shape | relative energy (kJ/mol)
- 1: C1-N2-C4-C5 -149°; C10-N11-C12-F13 -58°; N11-C12-S14-C15 57°; C12-S14-C15-C16 -127° | 0.00
- 2: C1-N2-C4-C5 -151°; C10-N11-C12-F13 -55°; N11-C12-S14-C15 65°; C12-S14-C15-C16 86° | 1.57
- 3: C1-N2-C4-C5 -149°; C10-N11-C12-F13 -56°; N11-C12-S14-C15 -172°; C12-S14-C15-C16 143° | 3.45
- 4: C1-N2-C4-C5 81°; C10-N11-C12-F13 -58°; N11-C12-S14-C15 -172°; C12-S14-C15-C16 -101° | 7.97
- 5: C1-N2-C4-C5 82°; C10-N11-C12-F13 -58°; N11-C12-S14-C15 57°; C12-S14-C15-C16 -129° | 11.48

CN(C)[C@@]12CCN[C@H]1NCN2[C@H](F)Sc1ccnc2ncoc12

- 1: C1-N2-C4-C5 84°; C10-N11-C12-F13 70°; N11-C12-S14-C15 -160°; C12-S14-C15-C16 -28° | 0.00
- 2: C1-N2-C4-C5 84°; C10-N11-C12-F13 -75°; N11-C12-S14-C15 -63°; C12-S14-C15-C16 155° | 0.13
- 3: C1-N2-C4-C5 84°; C10-N11-C12-F13 67°; N11-C12-S14-C15 -134°; C12-S14-C15-C16 144° | 5.87
- 4: C1-N2-C4-C5 80°; C10-N11-C12-F13 -71°; N11-C12-S14-C15 -78°; C12-S14-C15-C16 10° | 14.06
- 5: C1-N2-C4-C5 -149°; C10-N11-C12-F13 68°; N11-C12-S14-C15 101°; C12-S14-C15-C16 -113° | 14.28

OB(O)c1cncc(Sc2cccc3c2CC[C@@H](B(O)O)C3)c1

- 1: H24-O1-B2-O3 2°; O1-B2-O3-H25 -176°; O1-B2-C4-C5 -147°; C7-C8-S9-C10 176°; C8-S9-C10-C11 108°; hydrogen bond O21-H···O1 1.96 Å | 0.00
- 2: H24-O1-B2-O3 -176°; O1-B2-O3-H25 1°; O1-B2-C4-C5 -166°; C7-C8-S9-C10 116°; C8-S9-C10-C11 -20° | 27.90
- 3: H24-O1-B2-O3 0°; O1-B2-O3-H25 0°; O1-B2-C4-C5 2°; C7-C8-S9-C10 33°; C8-S9-C10-C11 -118° | 30.01

C#CC[C@@H](CC=O)P(C)C

- 1: C2-C3-C4-C5 -64°; C3-C4-C5-C6 -71°; C4-C5-C6-O7 -4°; C3-C4-P8-C9 58° | 0.00
- 2: C2-C3-C4-C5 -59°; C3-C4-C5-C6 -69°; C4-C5-C6-O7 -6°; C3-C4-P8-C9 -93° | 0.74
- 3: C2-C3-C4-C5 61°; C3-C4-C5-C6 -145°; C4-C5-C6-O7 6°; C3-C4-P8-C9 75° | 1.20
- 4: C2-C3-C4-C5 51°; C3-C4-C5-C6 -94°; C4-C5-C6-O7 -27°; C3-C4-P8-C9 165° | 4.92
- 5: C2-C3-C4-C5 -59°; C3-C4-C5-C6 -138°; C4-C5-C6-O7 6°; C3-C4-P8-C9 169° | 5.92

C[Si](C)(C)[N@@]1C[C@@H]1CO

- 1: C1-Si2-N5-C6 -159°; C6-C7-C8-O9 -36°; C7-C8-O9-H24 -37° | 0.00
- 2: C1-Si2-N5-C6 85°; C6-C7-C8-O9 -138°; C7-C8-O9-H24 57° | 3.54
- 3: C1-Si2-N5-C6 -39°; C6-C7-C8-O9 91°; C7-C8-O9-H24 -59° | 10.44